Computed tautomers (isolated molecules, 298.15 K, machine-learned potential, ±0.5 kcal/mol)

tautomer A	tautomer B	ΔH (A to B) (kcal/mol)	ΔG (A to B) (kcal/mol)
FC(F)(F)NC(=S)NC1CC1	FC(F)(F)N=C(S)NC1CC1	6.2	6.0
FC(F)(F)NC(=S)NC1CC1	FC(F)(F)NC(S)=NC1CC1	10.6	10.2